Calculated bond dissociation enthalpy by substituent (gas phase, 298.15 K, machine-learned potential, ±2 kJ/mol)

substituent: molecule, product, bond dissociation enthalpy (kJ/mol)
carboxy: CCC(=O)Nc1cccc(C(=O)O)c1, C[CH]C(=O)Nc1cccc(C(=O)O)c1 + [H], 388.8
H: CCC(=O)Nc1ccccc1, C[CH]C(=O)Nc1ccccc1 + [H], 388.9
tert-butyl: CCC(=O)Nc1cccc(C(C)(C)C)c1, C[CH]C(=O)Nc1cccc(C(C)(C)C)c1 + [H], 388.5
hydroxy: CCC(=O)Nc1cccc(O)c1, C[CH]C(=O)Nc1cccc(O)c1 + [H], 388.6
hydroxymethyl: CCC(=O)Nc1cccc(CO)c1, C[CH]C(=O)Nc1cccc(CO)c1 + [H], 388.8

cyano: N#Cc1cccc(OCCO)c1, N#Cc1c[c]cc(OCCO)c1 + [H], 474.6
mercapto: OCCOc1cccc(S)c1, OCCOc1c[c]cc(S)c1 + [H], 471.3
aminomethyl: NCc1cccc(OCCO)c1, NCc1c[c]cc(OCCO)c1 + [H], 471.1
bromo: OCCOc1cccc(Br)c1, OCCOc1c[c]cc(Br)c1 + [H], 471.9
cyclopropyl: OCCOc1cccc(C2CC2)c1, OCCOc1c[c]cc(C2CC2)c1 + [H], 470.1

trimethylsilyl: CC(=O)OC(CC1CC1)[Si](C)(C)C, C[C]=O + C[Si](C)(C)C([O])CC1CC1, 376.2
trifluoromethyl: CC(=O)OC(CC1CC1)C(F)(F)F, C[C]=O + [O]C(CC1CC1)C(F)(F)F, 420.8
H: CC(=O)OCCC1CC1, C[C]=O + [O]CCC1CC1, 418.5
nitro: CC(=O)OC(CC1CC1)[N+](=O)[O-], C[C]=O + [O]C(CC1CC1)[N+](=O)[O-], 414.3
dimethylamino: CC(=O)OC(CC1CC1)N(C)C, C[C]=O + CN(C)C([O])CC1CC1, 420.0